Bond lengths and angles (calculated, gas phase, atoms numbered as in the SMILES, hydrogens last)

CO[C@@H]1CCN(C(=O)O)[C@H]1F:

bond: length (Å)
- C1-O2: 1.414
- O2-C3: 1.409
- C3-C4: 1.521
- C4-C5: 1.528
- C5-N6: 1.464
- N6-C7: 1.356
- C7=O8: 1.208
- C7-O9: 1.353
- N6-C10: 1.418
- C10-F11: 1.396
- C10-C3: 1.528

angle: value (degrees)
- C1-O2-C3: 113.1
- O2-C3-C4: 108.2
- O2-C3-C10: 110.6
- C4-C3-C10: 102.1
- C3-C4-C5: 103.8
- C4-C5-N6: 102.4
- C5-N6-C7: 120.6
- C5-N6-C10: 113.6
- C7-N6-C10: 125.5
- N6-C7-O8: 124.6
- N6-C7-O9: 111.9
- O8-C7-O9: 123.6
- N6-C10-F11: 111.0
- N6-C10-C3: 103.3

C[C@@H]1C[C@@H]1/C=C\CC#N:

bond: length (Å)
- C1-C2: 1.504
- C2-C3: 1.500
- C3-C4: 1.504
- C4-C5: 1.488
- C5=C6: 1.334
- C6-C7: 1.504
- C7-C8: 1.466
- C8#N9: 1.156
- C4-C2: 1.517

angle: value (degrees)
- C1-C2-C3: 119.9
- C1-C2-C4: 120.6
- C3-C2-C4: 59.8
- C2-C3-C4: 60.6
- C3-C4-C5: 119.9
- C3-C4-C2: 59.5
- C5-C4-C2: 120.8
- C4-C5-C6: 124.6
- C5-C6-C7: 123.5
- C6-C7-C8: 111.6
- C7-C8-N9: 179.1

C[C@@H]1C[C@H]1/C=C/CC#N:

bond: length (Å)
- C1-C2: 1.503
- C2-C3: 1.502
- C3-C4: 1.503
- C4-C5: 1.479
- C5=C6: 1.332
- C6-C7: 1.505
- C7-C8: 1.462
- C8#N9: 1.156
- C4-C2: 1.509

angle: value (degrees)
- C1-C2-C3: 119.9
- C1-C2-C4: 119.9
- C3-C2-C4: 59.9
- C2-C3-C4: 60.3
- C3-C4-C5: 122.0
- C3-C4-C2: 59.8
- C5-C4-C2: 120.0
- C4-C5-C6: 125.1
- C5-C6-C7: 125.2
- C6-C7-C8: 113.5
- C7-C8-N9: 179.2

C[C@@H]1C[C@H]1/C=C\CC#N:

bond: length (Å)
- C1-C2: 1.504
- C2-C3: 1.501
- C3-C4: 1.509
- C4-C5: 1.486
- C5=C6: 1.334
- C6-C7: 1.506
- C7-C8: 1.466
- C8#N9: 1.156
- C4-C2: 1.506

angle: value (degrees)
- C1-C2-C3: 119.9
- C1-C2-C4: 119.9
- C3-C2-C4: 60.3
- C2-C3-C4: 60.0
- C3-C4-C5: 118.9
- C3-C4-C2: 59.7
- C5-C4-C2: 121.4
- C4-C5-C6: 125.8
- C5-C6-C7: 124.4
- C6-C7-C8: 111.9
- C7-C8-N9: 179.0